**Geometry, calculated (isolated molecules, Å, at the energy minimum)**

**CC(C)(C)[C@@H]1C[C@@H](O)[C@@H](F)N1, C8H16FNO**

Rotational constants (GHz): 2.016, 0.711, 0.637

27
CC(C)(C)[C@@H]1C[C@@H](O)[C@@H](F)N1 C8H16FNO
H -2.391 0.266 0.277
H -1.388 -0.960 1.039
C 0.959 0.300 0.821
H 1.617 -1.406 -0.340
O -2.902 -1.600 -1.422
C -1.043 -0.182 -2.155
H 1.473 0.447 2.916
C -0.268 0.595 -0.059
H 0.450 1.195 -1.961
H 0.638 -1.842 1.069
H 0.315 1.666 2.381
H -0.556 1.634 0.136
H 2.429 0.968 -0.634
C 1.400 -1.156 0.698
H -3.412 -0.829 -1.689
H -0.208 -0.000 2.638
C 2.106 1.208 0.379
C -1.607 -1.147 -1.125
N 0.033 0.409 -1.491
H 1.807 2.258 0.409
H 2.304 -1.321 1.285
C -1.484 -0.325 0.163
H 2.964 1.086 1.040
H -0.781 -0.606 -3.120
C 0.610 0.621 2.273
H -0.969 -2.029 -1.089
F -2.094 0.746 -2.442

**CC(C)(C)[C@@H]1C[C@@H](O)[C@H](F)N1, C8H16FNO**

Rotational constants (GHz): 1.762, 0.802, 0.714

27
CC(C)(C)[C@@H]1C[C@@H](O)[C@H](F)N1 C8H16FNO
H 0.166 2.063 2.478
C 0.639 1.323 1.831
C -1.439 -0.032 1.929
H 0.707 -1.188 0.959
H -1.555 -1.350 -0.468
H -0.966 -0.769 2.580
H -2.243 -0.527 1.382
C -1.126 1.612 0.088
H -0.434 2.131 -0.574
C -0.415 0.606 0.988
C -0.227 -1.132 -2.038
N -0.574 -1.308 -0.687
H -1.879 1.134 -0.535
C 1.420 -0.061 -0.746
F -0.749 0.057 -2.604
H -1.621 2.363 0.706
C 1.283 -0.981 -1.959
H 1.701 -0.563 -2.869
H -0.580 -1.938 -2.675
H 1.262 0.969 -1.063
H -1.900 0.730 2.558
H 2.407 -0.145 -0.299
C 0.293 -0.514 0.201
H 1.364 1.842 1.203
O 1.893 -2.244 -1.768
H 1.391 -2.698 -1.084
H 1.179 0.618 2.465

**CC(C)(C)[C@@H]1C[C@H](O)[C@@H](F)N1, C8H16FNO**

Rotational constants (GHz): 1.731, 0.795, 0.704

27
CC(C)(C)[C@@H]1C[C@H](O)[C@@H](F)N1 C8H16FNO
H 0.441 -1.425 -1.747
C -1.173 0.317 -0.065
H -2.919 0.428 -1.341
C 2.125 -1.198 -0.613
C -2.014 0.385 1.208
C -0.019 -0.672 0.168
C -0.669 1.710 -0.430
H -2.397 -1.221 -0.994
H 2.859 -1.140 -1.412
H -0.476 -1.630 0.438
H 3.184 -0.594 1.182
H 0.807 0.682 1.713
H -0.076 1.679 -1.344
H -1.443 0.786 2.045
H 2.045 1.285 -0.556
H -1.497 -0.222 -2.148
H 1.009 -1.034 2.052
H -2.376 -0.606 1.488
C 1.006 -0.287 1.262
H -2.880 1.029 1.055
N 0.828 -0.833 -1.028
C 2.365 -0.257 0.554
O 2.720 1.027 0.079
C -2.045 -0.210 -1.205
H -0.066 2.148 0.365
H -1.515 2.376 -0.605
F 2.176 -2.521 -0.119